## Conformers (computed, gas phase, atoms numbered as in the SMILES, hydrogens last, ±0.1 kcal/mol)

### O=[N+]([O-])c1ccc(/C=C\[C@H](O)c2ccco2)cc1

conformer: shape | ΔE (kcal/mol)
1: O1-N2-C4-C5 2°; C6-C7-C8-C9 -37°; C8-C9-C10-O11 -140°; C9-C10-O11-H24 -172°; C9-C10-C12-C13 -5° | 0.00
2: O1-N2-C4-C5 180°; C6-C7-C8-C9 37°; C8-C9-C10-O11 -91°; C9-C10-O11-H24 -68°; C9-C10-C12-C13 -119° | 0.23
3: O1-N2-C4-C5 -1°; C6-C7-C8-C9 -42°; C8-C9-C10-O11 -128°; C9-C10-O11-H24 57°; C9-C10-C12-C13 110° | 0.62
4: O1-N2-C4-C5 179°; C6-C7-C8-C9 36°; C8-C9-C10-O11 -88°; C9-C10-O11-H24 -55°; C9-C10-C12-C13 133° | 1.13

### CP(C)c1nc(NCCC[C@H]2CCc3ccccc3S2)n[nH]1

1: C1-P2-C4-N5 44°; N5-C6-N7-C8 -37°; C6-N7-C8-C9 -90°; N7-C8-C9-C10 55°; C8-C9-C10-C11 64° | 0.00
2: C1-P2-C4-N5 -51°; N5-C6-N7-C8 159°; C6-N7-C8-C9 -64°; N7-C8-C9-C10 -59°; C8-C9-C10-C11 79° | 2.23
3: C1-P2-C4-N5 49°; N5-C6-N7-C8 -163°; C6-N7-C8-C9 -172°; N7-C8-C9-C10 65°; C8-C9-C10-C11 -175° | 2.87
4: C1-P2-C4-N5 -48°; N5-C6-N7-C8 -28°; C6-N7-C8-C9 -61°; N7-C8-C9-C10 -52°; C8-C9-C10-C11 -56° | 3.64
5: C1-P2-C4-N5 -47°; N5-C6-N7-C8 -26°; C6-N7-C8-C9 -69°; N7-C8-C9-C10 172°; C8-C9-C10-C11 59° | 4.03

### C(=C/[C@]12CCCCN[C@H]1CCCC2)/[C@H]1CCCCCCO1

1: C1-C2-C3-C4 -94°; C2-C1-C14-C15 87°; C2 on C3 axial; C4 on C3 equatorial; N8 on C9 axial | 0.00
2: C1-C2-C3-C4 -99°; C2-C1-C14-C15 88°; C2 on C3 equatorial; C4 on C3 axial; N8 on C9 equatorial | 3.97
3: C1-C2-C3-C4 94°; C2-C1-C14-C15 160°; C2 on C3 axial; C4 on C3 equatorial; N8 on C9 axial | 4.24
4: C1-C2-C3-C4 -64°; C2-C1-C14-C15 -124°; C2 on C3 axial; C4 on C3 equatorial; N8 on C9 axial | 4.70
5: C1-C2-C3-C4 -154°; C2-C1-C14-C15 179°; C2 on C3 equatorial; C4 on C3 axial; N8 on C9 equatorial | 5.17

### C(=C/[C@]12CCCCN[C@@H]1CCCC2)/[C@@H]1CCCCCCO1

1: C1-C2-C3-C4 -63°; C2-C1-C14-C15 -105°; C2 on C3 axial; C4 on C3 equatorial; N8 on C9 equatorial | 0.00
2: C1-C2-C3-C4 -58°; C2-C1-C14-C15 -110°; C2 on C3 axial; C4 on C3 equatorial; N8 on C9 equatorial | 0.24
3: C1-C2-C3-C4 -26°; C2-C1-C14-C15 -86°; C2 on C3 axial; C4 on C3 equatorial; N8 on C9 equatorial | 3.76
4: C1-C2-C3-C4 -68°; C2-C1-C14-C15 -105°; C2 on C3 axial; C4 on C3 equatorial; N8 on C9 equatorial | 3.78
5: C1-C2-C3-C4 -50°; C2-C1-C14-C15 97°; C2 on C3 axial; C4 on C3 equatorial; N8 on C9 equatorial | 6.23